Geometry, computed (gas phase, Å, at the energy minimum)

**CC(C)(OC(F)(F)F)[C@H]1CCCNC1, C9H16F3NO**

30
C9H16F3NO
H 0.286 1.673 2.596
C 1.310 -2.981 -0.013
H 1.577 -0.448 -1.619
F 2.455 -2.568 -0.576
H 1.513 1.162 -0.145
C -0.183 3.011 0.981
H -1.990 2.157 1.338
C 0.744 2.012 1.662
H -0.845 -0.151 1.263
H -2.208 0.843 -0.561
F 0.714 -3.774 -0.916
N -1.439 2.421 0.530
H -2.070 -1.901 0.140
H 0.022 -0.134 -2.396
C -1.522 -1.745 -0.788
H 1.628 0.079 1.237
H -2.118 -1.114 -1.444
C -1.229 1.245 -0.306
H -0.415 3.845 1.642
C -0.178 -1.092 -0.505
H 1.690 2.491 1.923
F 1.635 -3.732 1.031
H -0.765 1.588 -1.236
C -0.340 0.177 0.347
C 0.584 -0.849 -1.798
C 0.989 0.814 0.750
H -1.384 -2.705 -1.279
O 0.546 -1.984 0.419
H 0.677 -1.764 -2.377
H 0.318 3.425 0.101

Rotational constants (GHz): 1.387, 0.385, 0.346

**CC(C)(OCc1ccccc1)C(C)(C)N1CNc2ncccc21, C19H25N3O**

48
C19H25N3O
C 1.597 -1.570 -1.972
H 2.327 0.696 1.767
H -1.192 1.418 3.218
H -4.775 2.467 -1.861
C -1.879 1.034 -2.881
C 2.903 -0.241 -3.231
H 0.519 1.104 3.502
C 0.592 -2.157 2.454
C -3.201 1.467 -2.927
H -0.202 3.102 0.393
H 0.495 -1.861 3.496
H -3.803 1.283 -3.806
H 2.485 1.150 -0.164
C 2.413 0.424 -0.955
N 0.930 -1.324 0.179
H 3.014 -0.931 1.674
C -1.648 1.928 -0.650
H 0.890 -3.474 -2.178
C 2.192 -0.336 2.070
H -1.927 -1.269 1.969
H 3.384 -0.072 -4.184
H 1.439 -2.839 2.387
H 3.618 1.557 -2.343
H 1.237 -3.438 0.199
H -2.415 0.291 1.335
C -1.631 -0.463 1.298
H -1.460 2.434 1.421
C -0.415 0.656 3.170
H 2.241 -0.376 3.157
C 1.691 -0.743 -0.827
C -1.104 1.268 -1.751
H -1.447 0.513 -3.724
O 0.126 1.194 0.883
N 0.721 -2.611 -1.690
C 3.035 0.659 -2.198
C -2.972 2.357 -0.701
H -1.571 -0.838 0.279
C 0.856 -0.919 1.591
H -0.308 -2.697 2.173
H -0.078 0.930 -1.715
C -0.297 0.127 1.742
C 0.573 -2.679 -0.246
N 2.165 -1.376 -3.133
H -0.455 -2.920 0.025
C -3.747 2.132 -1.835
H -3.405 2.862 0.154
C -0.808 2.212 0.572
H -0.701 -0.132 3.864

Rotational constants (GHz): 0.325, 0.265, 0.189

**CC(C)(Oc1ccc(CO)cc1)[C@H]1CNCO1, C13H19NO3**

36
C13H19NO3
C 2.163 -0.255 2.560
H 0.885 -0.447 5.788
H -2.707 -1.977 -3.973
H -0.119 1.885 -0.479
N -2.851 -1.145 -3.412
H 2.319 -1.242 0.649
H -2.251 -0.051 -5.109
O -0.129 -0.878 -0.230
C 1.344 0.447 3.439
C 1.689 -0.678 1.321
H -1.481 0.480 1.543
C 1.478 0.127 -1.783
O 1.010 0.502 5.852
H -2.562 -0.628 -1.405
C 1.854 0.899 4.781
C -0.679 -0.913 -2.470
C -2.134 -1.302 -2.144
H 1.538 0.625 -2.750
H 3.182 -0.482 2.847
H -2.495 0.888 -3.609
C -0.457 0.290 1.832
C 0.026 0.710 3.063
H 1.970 -0.842 -1.859
O -0.751 -0.222 -3.716
H 1.885 1.987 4.832
C 0.378 -0.399 0.954
H -0.625 1.235 3.749
C -2.140 -0.058 -4.029
C -0.648 1.303 -1.232
H -1.687 1.211 -0.923
H 2.873 0.530 4.927
C 0.016 -0.053 -1.412
H -0.607 1.845 -2.176
H -0.069 -1.808 -2.617
H 2.000 0.734 -1.045
H -2.220 -2.315 -1.765

Rotational constants (GHz): 1.474, 0.192, 0.184